## Bonds broken and formed (computed, gas phase, 298.15 K, bond dissociation enthalpies in kJ/mol, from a machine-learned potential, ±2 kJ/mol)

C=C(c1ccc(C#N)cc1)C1CC1 + C → C=C(c1ccc(C)cc1)C1CC1 + C#N: ΔH 39 kJ/mol
  broken: C-C in C=C(c1ccc(C#N)cc1)C1CC1 562, C-H in C 438
  formed: C-C in C=C(c1ccc(C)cc1)C1CC1 433, C-H in C#N 528

NC(=O)C(O)C(=O)OCC1CC1 + S → NC(=O)C(O)S + O=COCC1CC1: ΔH 37 kJ/mol
  broken: C-C in NC(=O)C(O)C(=O)OCC1CC1 326, S-H in S 380
  formed: C-S in NC(=O)C(O)S 256, C-H in O=COCC1CC1 413